Distorted molecules: computed positions (bohr) and forces (hartree/bohr, ±0.00018); atoms in the order of the SMILES, hydrogens last

C#CC/C=C/[C@@H](OC=C)N(C)C

Energy above the relaxed shape: 0.0735 hartree

| atom | x (bohr) | y (bohr) | z (bohr) | Fx (hartree/bohr) | Fy (hartree/bohr) | Fz (hartree/bohr) |
| --- | --- | --- | --- | --- | --- | --- |
| C1 | 0.642 | -2.745 | 8.070 | 0.0253 | -0.0075 | 0.0220 |
| C2 | -1.054 | -2.305 | 6.623 | 0.0544 | -0.0158 | 0.0513 |
| C3 | -2.946 | -1.862 | 4.955 | 0.0174 | -0.0033 | -0.1091 |
| C4 | -1.965 | -1.247 | 2.143 | -0.0887 | 0.0119 | 0.0362 |
| C5 | 0.368 | -0.988 | 1.580 | 0.0691 | 0.0107 | -0.0622 |
| C6 | 1.233 | -0.248 | -1.239 | 0.0034 | 0.0334 | 0.0665 |
| O7 | -0.922 | 0.289 | -2.821 | 0.0479 | 0.0517 | 0.0382 |
| C8 | -1.986 | -1.653 | -3.750 | -0.0048 | -0.1275 | -0.0348 |
| C9 | -4.043 | -1.656 | -5.199 | 0.0086 | -0.0444 | 0.0026 |
| N10 | 2.974 | 2.010 | -1.086 | -0.0139 | -0.1032 | -0.0217 |
| C11 | 4.067 | 2.262 | -3.521 | 0.0546 | 0.0425 | 0.0109 |
| C12 | 1.876 | 4.151 | -0.169 | -0.0381 | 0.0458 | 0.0627 |
| H13 | 2.161 | -3.194 | 9.421 | -0.0201 | 0.0068 | -0.0181 |
| H14 | -4.133 | -3.376 | 4.681 | -0.0273 | -0.0417 | -0.0003 |
| H15 | -4.072 | -0.427 | 5.432 | -0.0433 | 0.0619 | 0.0222 |
| H16 | -3.520 | -0.638 | 0.777 | 0.0237 | -0.0149 | 0.0204 |
| H17 | 1.949 | -1.389 | 2.841 | -0.0057 | 0.0013 | -0.0012 |
| H18 | 2.369 | -1.805 | -1.906 | -0.0019 | -0.0039 | -0.0126 |
| H19 | -0.966 | -3.684 | -3.444 | -0.0208 | 0.0512 | -0.0043 |
| H20 | -4.977 | 0.024 | -5.361 | -0.0277 | 0.0409 | -0.0122 |
| H21 | -4.822 | -3.406 | -6.064 | 0.0107 | 0.0183 | 0.0120 |
| H22 | 2.878 | 3.036 | -4.927 | -0.0206 | 0.0012 | -0.0198 |
| H23 | 5.070 | 0.607 | -4.101 | -0.0023 | -0.0139 | -0.0053 |
| H24 | 5.605 | 3.715 | -3.294 | -0.0105 | -0.0101 | -0.0047 |
| H25 | 1.038 | 3.747 | 1.808 | 0.0111 | 0.0058 | -0.0306 |
| H26 | 0.304 | 4.906 | -1.309 | 0.0052 | 0.0031 | -0.0009 |
| H27 | 3.330 | 5.591 | 0.194 | -0.0058 | -0.0004 | -0.0071 |

Nc1ccc(C[C@@H](Br)C2CCC2)cc1

Energy above the relaxed shape: 0.0113 hartree

| atom | x (bohr) | y (bohr) | z (bohr) | Fx (hartree/bohr) | Fy (hartree/bohr) | Fz (hartree/bohr) |
| --- | --- | --- | --- | --- | --- | --- |
| N1 | 3.447 | 0.817 | -7.504 | 0.0002 | -0.0008 | 0.0000 |
| C2 | 3.250 | 0.827 | -4.872 | 0.0003 | -0.0004 | 0.0002 |
| C3 | 2.400 | 2.968 | -3.592 | -0.0002 | 0.0005 | -0.0001 |
| C4 | 2.090 | 2.925 | -0.986 | 0.0002 | -0.0006 | 0.0005 |
| C5 | 2.616 | 0.765 | 0.423 | 0.0001 | -0.0001 | -0.0007 |
| C6 | 2.209 | 0.692 | 3.237 | -0.0022 | 0.0019 | -0.0009 |
| C7 | -0.047 | -0.944 | 3.964 | 0.0125 | -0.0194 | 0.0022 |
| Br8 | -0.213 | -1.061 | 7.682 | -0.0012 | 0.0005 | -0.0019 |
| C9 | -2.542 | -0.260 | 2.934 | -0.0131 | 0.0996 | 0.0223 |
| C10 | -3.227 | -0.553 | 0.162 | 0.0013 | -0.0164 | -0.0102 |
| C11 | -5.964 | -1.101 | 0.997 | -0.0023 | 0.0016 | -0.0007 |
| C12 | -4.949 | -1.590 | 3.687 | -0.0032 | -0.0193 | -0.0006 |
| C13 | 3.492 | -1.360 | -0.871 | -0.0003 | 0.0005 | 0.0003 |
| C14 | 3.800 | -1.344 | -3.473 | -0.0001 | 0.0004 | -0.0006 |
| H15 | 4.692 | -0.447 | -8.189 | -0.0001 | 0.0001 | 0.0001 |
| H16 | 3.719 | 2.533 | -8.274 | 0.0000 | 0.0005 | -0.0001 |
| H17 | 1.975 | 4.672 | -4.643 | -0.0001 | -0.0001 | 0.0000 |
| H18 | 1.420 | 4.606 | -0.032 | -0.0001 | 0.0002 | 0.0001 |
| H19 | 1.895 | 2.601 | 3.955 | -0.0002 | -0.0004 | -0.0003 |
| H20 | 3.887 | -0.044 | 4.183 | -0.0009 | -0.0003 | 0.0001 |
| H21 | 0.272 | -2.907 | 3.432 | 0.0067 | -0.0029 | 0.0023 |
| H22 | -2.836 | 1.935 | 3.442 | 0.0054 | -0.0415 | -0.0098 |
| H23 | -2.293 | -2.263 | -0.508 | -0.0024 | -0.0021 | -0.0064 |
| H24 | -2.884 | 0.955 | -1.187 | 0.0020 | 0.0012 | 0.0033 |
| H25 | -6.969 | -2.626 | 0.058 | 0.0000 | 0.0001 | 0.0000 |
| H26 | -7.117 | 0.604 | 0.936 | 0.0002 | -0.0002 | 0.0000 |
| H27 | -4.464 | -3.576 | 3.954 | -0.0061 | -0.0041 | 0.0004 |
| H28 | -6.052 | -0.948 | 5.296 | 0.0036 | 0.0019 | 0.0001 |
| H29 | 3.946 | -3.060 | 0.173 | 0.0001 | -0.0002 | 0.0001 |
| H30 | 4.473 | -3.019 | -4.435 | 0.0000 | -0.0001 | -0.0001 |

C[Si](C)(C)CN=C=O

Energy above the relaxed shape: 0.0162 hartree

| atom | x (bohr) | y (bohr) | z (bohr) | Fx (hartree/bohr) | Fy (hartree/bohr) | Fz (hartree/bohr) |
| --- | --- | --- | --- | --- | --- | --- |
| C1 | -1.542 | -2.337 | 3.274 | -0.0392 | 0.0020 | -0.0075 |
| Si2 | -0.596 | -0.550 | 0.433 | -0.0005 | 0.0352 | 0.0005 |
| C3 | 0.941 | -2.508 | -1.980 | 0.0328 | -0.0251 | 0.0065 |
| C4 | -3.351 | 1.171 | -1.043 | 0.0336 | 0.0423 | 0.0104 |
| C5 | 1.809 | 2.034 | 1.469 | -0.0080 | -0.0327 | 0.0511 |
| N6 | 2.650 | 3.529 | -0.511 | 0.0441 | 0.0145 | -0.0803 |
| C7 | 3.834 | 3.211 | -2.497 | -0.0147 | 0.0050 | 0.0172 |
| O8 | 4.911 | 3.168 | -4.475 | -0.0145 | 0.0020 | 0.0294 |
| H9 | -2.544 | -1.082 | 4.635 | 0.0123 | -0.0084 | -0.0056 |
| H10 | 0.006 | -3.315 | 4.091 | 0.0127 | -0.0076 | 0.0127 |
| H11 | -2.999 | -3.758 | 2.701 | 0.0121 | 0.0077 | 0.0044 |
| H12 | 1.607 | -1.465 | -3.650 | -0.0019 | -0.0024 | 0.0064 |
| H13 | -0.357 | -3.977 | -2.624 | 0.0002 | 0.0003 | -0.0013 |
| H14 | 2.649 | -3.565 | -1.101 | -0.0259 | 0.0176 | -0.0158 |
| H15 | -4.225 | 2.541 | 0.276 | 0.0032 | -0.0099 | -0.0027 |
| H16 | -2.708 | 2.384 | -2.656 | -0.0024 | -0.0133 | 0.0109 |
| H17 | -4.725 | -0.055 | -1.697 | -0.0299 | -0.0253 | -0.0141 |
| H18 | 3.428 | 1.046 | 2.475 | -0.0139 | 0.0098 | -0.0121 |
| H19 | 1.034 | 3.324 | 2.945 | 0.0001 | -0.0116 | -0.0099 |